## Reaction enthalpies from bond strengths (computed, gas phase, 298.15 K, bond dissociation enthalpies in kJ/mol, ±2 kJ/mol)

C#CCN1CC1C#C + CCl (chloromethane) -> C (methane) + C#CC(Cl)N1CC1C#C; broken H-C in C#CCN1CC1C#C 356.0, C-Cl in CCl (chloromethane) 349.7; formed H-C in C (methane) 438.0, C-Cl in C#CC(Cl)N1CC1C#C 286.3; ΔH 705.7 - 724.3 = -18.6 kJ/mol

C#CCN1CC1c1ccc(C(F)(F)F)cc1 + [H][H] (hydrogen) -> C#CC (propyne) + FC(F)(F)c1ccc(C2CN2)cc1; broken C-N in C#CCN1CC1c1ccc(C(F)(F)F)cc1 286.6, H-H in [H][H] (hydrogen) 435.4; formed C-H in C#CC (propyne) 382.9, N-H in FC(F)(F)c1ccc(C2CN2)cc1 398.5; ΔH 722.0 - 781.4 = -59.4 kJ/mol